**Conformers of C#C[C@@H]1[C@H](/N=N/C(F)=C(/Cl)c2ncon2)[C@@H]1NO, computed (gas phase, atoms numbered as in the SMILES, hydrogens last, from a machine-learned potential, ±0.1 kcal/mol)**

conformer,shape,energy above the lowest (kcal/mol)
1,C3-C4-N5-N6 147°; N5-N6-C7-F8 -3°; C7-C9-C11-N12 125°; C4-C16-N17-O18 71°; C16-N17-O18-H25 128°,0.00
2,C3-C4-N5-N6 142°; N5-N6-C7-F8 5°; C7-C9-C11-N12 -130°; C4-C16-N17-O18 -151°; C16-N17-O18-H25 -126°,0.49
3,C3-C4-N5-N6 142°; N5-N6-C7-F8 -6°; C7-C9-C11-N12 130°; C4-C16-N17-O18 -150°; C16-N17-O18-H25 -126°,0.50
4,C3-C4-N5-N6 133°; N5-N6-C7-F8 5°; C7-C9-C11-N12 -131°; C4-C16-N17-O18 65°; C16-N17-O18-H25 -66°; hydrogen bond O18-H···N5 2.24 Å,1.37
5,C3-C4-N5-N6 139°; N5-N6-C7-F8 -6°; C7-C9-C11-N12 -42°; C4-C16-N17-O18 83°; C16-N17-O18-H25 -115°,2.93